Molecules relaxed and distorted, calculated positions (Å). Atoms in the order of the SMILES, hydrogens last

N#C[C@@H]1C=C(F)C1:

Relaxed:
atom x y z
N1 -0.964 -1.017 2.609
C2 -0.636 -0.894 1.506
C3 -0.218 -0.725 0.119
C4 1.210 -0.233 -0.094
C5 0.763 0.877 -0.678
F6 1.365 1.915 -1.227
C7 -0.703 0.610 -0.554
H8 -0.484 -1.614 -0.452
H9 2.169 -0.657 0.144
H10 -1.251 1.270 0.112
H11 -1.248 0.469 -1.485

462 meV higher:
atom x y z
N1 -0.944 -1.027 2.636
C2 -0.632 -0.857 1.481
C3 -0.205 -0.729 0.121
C4 1.194 -0.236 -0.074
C5 0.749 0.948 -0.686
F6 1.353 1.904 -1.224
C7 -0.724 0.611 -0.563
H8 -0.489 -1.599 -0.437
H9 2.167 -0.716 0.158
H10 -1.264 1.253 0.116
H11 -1.234 0.474 -1.493

O=C(O)CCSC(=O)CS:

Relaxed:
atom x y z
O1 2.890 1.353 -0.261
C2 1.869 1.803 -0.712
O3 1.594 3.121 -0.720
C4 0.770 1.002 -1.351
C5 0.919 -0.483 -1.085
S6 0.656 -0.912 0.648
C7 -1.106 -0.903 0.666
O8 -1.790 -0.626 -0.291
C9 -1.700 -1.282 2.004
S10 -2.523 -2.892 1.891
H11 2.356 3.561 -0.322
H12 -0.196 1.369 -1.010
H13 0.814 1.196 -2.426
H14 0.196 -1.048 -1.668
H15 1.926 -0.820 -1.319
H16 -2.409 -0.513 2.301
H17 -0.932 -1.383 2.766
H18 -3.336 -2.540 0.887

464 meV higher:
atom x y z
O1 2.888 1.348 -0.283
C2 1.830 1.814 -0.750
O3 1.649 3.136 -0.692
C4 0.747 1.044 -1.357
C5 0.893 -0.472 -1.078
S6 0.643 -0.948 0.631
C7 -1.096 -0.895 0.636
O8 -1.828 -0.620 -0.328
C9 -1.706 -1.271 2.006
S10 -2.494 -2.874 1.877
H11 2.349 3.617 -0.328
H12 -0.189 1.348 -1.004
H13 0.799 1.197 -2.409
H14 0.217 -1.044 -1.647
H15 1.956 -0.824 -1.303
H16 -2.430 -0.534 2.303
H17 -0.970 -1.344 2.765
H18 -3.348 -2.536 0.895